Computed isomers of C20H32N2O2 (gas phase, 298.15 K, ±0.04 eV):

| isomer | ΔH relative to the lowest isomer listed (eV) |
| --- | --- |
| O=C(C/C=C/N1CCC[C@H]2COCC[C@H]21)[C@@]12CCCN[C@@H]1CCC2 | 0.000 |
| OCC[C@H]1CCNCC[C@@H]2C[C@@H](Oc3cccnc3)CCCC[C@H]12 | 0.497 |